## Calculated reaction enthalpies from bond strengths (isolated molecules, 298.15 K, bond dissociation enthalpies in kcal/mol, machine-learned potential, ±0.5 kcal/mol)

CC1CCC(C(N)=O)CC1 + hydrogen peroxide, OO -> CC1CCC(C(=O)O)CC1 + hydroxylamine, NO
Broken: C-N in CC1CCC(C(N)=O)CC1 98.2, O-O in hydrogen peroxide, OO 50.1
Formed: C-O in CC1CCC(C(=O)O)CC1 109.1, N-O in hydroxylamine, NO 63.6
ΔH = 148.3 - 172.7 = -24.4 kcal/mol